Isomers, calculated (gas phase, 298.15 K)

C8H13N (±1.7 kJ/mol):

{"isomer": "CC(C)(C)c1cc[nH]c1", "relative_enthalpy_kj_per_mol": 0.0}
{"isomer": "NC#CC1CCCCC1", "relative_enthalpy_kj_per_mol": 148.2}
{"isomer": "C#C[C@@H]1CC[C@@H](C)NC1", "relative_enthalpy_kj_per_mol": 158.0}
{"isomer": "C#C[C@@]1(CC)CCCN1", "relative_enthalpy_kj_per_mol": 179.8}
{"isomer": "C#CN1CCCCCC1", "relative_enthalpy_kj_per_mol": 219.1}
{"isomer": "C1C[C@@H]2[C@@H]3CC[C@@H]3[C@H]2N1", "relative_enthalpy_kj_per_mol": 289.9}

C8H15N3O (±0.9 kJ/mol):

{"isomer": "C1CN[C@@H]2NCO[C@H]3NC[C@@]23C1", "relative_enthalpy_kj_per_mol": 0.0}
{"isomer": "C1CN[C@@H]2NCO[C@@H]3NC[C@]23C1", "relative_enthalpy_kj_per_mol": 25.2}
{"isomer": "C1CN[C@@H]2NCO[C@@H]3NC[C@@]23C1", "relative_enthalpy_kj_per_mol": 83.0}
{"isomer": "C1CN[C@@H]2NCO[C@H]3NC[C@]23C1", "relative_enthalpy_kj_per_mol": 200.7}

C15H20N4 (±1.2 kJ/mol):

{"isomer": "c1ccc(C[C@@H]2CC[C@@H](CNc3cn[nH]n3)C2)cc1", "relative_enthalpy_kj_per_mol": 0.0}
{"isomer": "c1ccc(C[C@@H]2CC[C@H](CNc3cn[nH]n3)C2)cc1", "relative_enthalpy_kj_per_mol": 0.3}

C14H18O (±1 kJ/mol):

{"isomer": "CC(C)(C)/C=C/c1cccc([C@@H]2CO2)c1", "relative_enthalpy_kj_per_mol": 0.0}
{"isomer": "CC(C)(C)/C=C\\c1cccc([C@@H]2CO2)c1", "relative_enthalpy_kj_per_mol": 24.1}

C6H11NO3 (±0.8 kJ/mol):

{"isomer": "C[C@@H]1C[C@H](CO)[C@H]1[N+](=O)[O-]", "relative_enthalpy_kj_per_mol": 0.0}
{"isomer": "C[C@@H]1C[C@@H](CO)[C@@H]1[N+](=O)[O-]", "relative_enthalpy_kj_per_mol": 4.8}
{"isomer": "C[C@@H]1C[C@@H](CO)[C@H]1[N+](=O)[O-]", "relative_enthalpy_kj_per_mol": 5.3}
{"isomer": "C[C@@H]1C[C@H](CO)[C@@H]1[N+](=O)[O-]", "relative_enthalpy_kj_per_mol": 14.7}

C17H27NO2S (±4 kJ/mol):

{"isomer": "O=C(N[C@@H]1C[C@@H]2CCCC[C@H]2CS1)[C@@H]1C[C@H]2CCC[C@H]2O1", "relative_enthalpy_kj_per_mol": 0.0}
{"isomer": "NC(=O)[C@@H]1SCC[C@]2(/C=C/C3CCCCC3)COCC[C@@H]12", "relative_enthalpy_kj_per_mol": 77.5}
{"isomer": "CS(=O)(=O)C1(CCC[C@@H]2CCc3[nH]ccc3C2)CCCC1", "relative_enthalpy_kj_per_mol": 87.5}
{"isomer": "CC(C)(C)N1C[C@@H](Cc2ccccc2)CC[C@H]1S(C)(=O)=O", "relative_enthalpy_kj_per_mol": 110.7}
{"isomer": "CN(C)[C@@]12C[C@H](C(=O)OC3CCCC3)C[C@@H]3CCC[C@]31S2", "relative_enthalpy_kj_per_mol": 118.0}
{"isomer": "CCO[C@H]1CC[C@H](N[C@@H]2CCC[C@H]2Sc2ccoc2)CC1", "relative_enthalpy_kj_per_mol": 189.5}
{"isomer": "CS/C=C(\\CN)[C@@H]1CC[C@@H]2CCCCCC(C=O)(C=O)[C@H]21", "relative_enthalpy_kj_per_mol": 212.0}
{"isomer": "OCc1conc1CCC[C@@H]1CCC[C@H]2CSCC[C@@H]2C1", "relative_enthalpy_kj_per_mol": 216.8}